## Conformers of CS(=O)(=O)[C@H]1C[C@H](/N=C\c2ncccn2)NN1 (calculated, gas phase, atoms numbered as in the SMILES, hydrogens last, from a machine-learned potential, ±0.4 kJ/mol)

conformer,shape,energy above the lowest (kJ/mol)
1,C1-S2-C5-C6 -177°; C6-C7-N8-C9 -175°; N8-C9-C10-N11 -35°,0.00
2,C1-S2-C5-C6 -176°; C6-C7-N8-C9 180°; N8-C9-C10-N11 -24°,0.08
3,C1-S2-C5-C6 176°; C6-C7-N8-C9 91°; N8-C9-C10-N11 162°,6.00
4,C1-S2-C5-C6 88°; C6-C7-N8-C9 96°; N8-C9-C10-N11 -26°,10.32